Computed geometry (isolated molecules, Å, at the energy minimum):

**O=C(O)[C@H]1COC(=O)[C@@H]1c1cccs1, C9H8O4S**

Rotational constants (GHz): 0.847, 0.530, 0.386

22
C9H8O4S
H -3.1246 -0.4773 0.5643
C -0.9921 -0.1562 0.9002
H -2.4770 -1.4116 1.9343
C 1.5219 0.9090 -1.3659
C 2.9427 0.8637 -1.3588
C 0.9534 -0.1737 -0.7542
C -2.2586 -1.0200 0.9463
H -0.2690 -0.5228 1.6283
O -1.3302 1.5340 2.5046
C -0.4994 -0.4050 -0.5209
C -1.2934 1.2901 1.1823
S 2.1569 -1.2555 -0.1695
C 3.4220 -0.2519 -0.7355
O -0.6048 -2.5931 -1.6169
H 3.5762 1.6174 -1.7991
H 0.9367 1.7078 -1.7966
O -1.9877 -2.1262 0.0802
C -0.9877 -1.8248 -0.7905
H -1.5578 2.4673 2.6087
H -1.0610 0.2496 -1.1942
H 4.4472 -0.5499 -0.5972
O -1.5137 2.1290 0.3502

**O=C(O)[C@@H]1COC(=O)[C@@H]1c1cccs1, C9H8O4S**

Rotational constants (GHz): 0.787, 0.641, 0.450

22
C9H8O4S
C -0.4488 0.4227 -2.1013
H 0.4480 0.9829 -1.8433
O -1.6134 1.1621 -1.6973
C 1.4697 0.4455 2.8003
O -3.0357 1.1754 0.0320
C -1.1715 -0.4086 0.0026
C -0.1943 0.1546 0.9946
H 1.5432 -3.1440 -0.4990
H -1.7835 -1.1802 0.4623
H -0.0926 2.2460 0.4667
C 0.2604 1.4416 1.0964
O 0.6550 -2.7844 -0.6208
H 1.6908 2.5475 2.3734
C 0.8044 -1.5574 -1.1537
H -1.2096 -1.5760 -1.8013
S 0.5482 -0.8530 2.1751
O 1.8704 -1.0883 -1.4483
H 2.1411 0.2824 3.6260
H -0.5005 0.2860 -3.1764
C -2.0745 0.7155 -0.5034
C 1.2182 1.6086 2.1328
C -0.5248 -0.8787 -1.3173

**CC(=O)NCC(=O)N(C)Cc1ccncc1, C11H15N3O2**

Rotational constants (GHz): 1.240, 0.216, 0.206

31
C11H15N3O2
H 1.8914 -0.0711 -0.9226
H -0.9970 -3.4942 4.9148
C -0.3865 -3.4549 4.0161
H -2.5199 0.2943 -0.2255
H 0.3829 -1.3018 2.7529
H -1.4090 -1.4639 0.5816
C -1.1447 -2.7000 2.9543
C 1.4937 2.0102 -4.0686
H -0.2351 -4.4753 3.6724
N 2.2202 0.8949 -4.1369
C 0.9907 1.7062 -1.7446
C -0.1856 0.2645 1.0009
N -0.5387 -1.5914 2.4698
H -0.2324 3.0490 -0.6139
O -2.2409 -3.0584 2.5528
C 0.3229 2.1230 -0.4588
C -1.1565 -0.8229 1.4292
H -2.2841 1.9013 -0.9026
H 0.5751 -3.0052 4.2519
H -1.5933 0.4926 -1.7210
C 2.3371 0.1831 -3.0102
N -0.6029 1.1131 0.0301
H -2.0932 -0.3812 1.7763
H 1.0664 2.2820 0.3182
H 2.9330 -0.7176 -3.0802
H 0.2838 3.3657 -2.9205
H 1.4057 2.5775 -4.9864
C 0.8639 2.4522 -2.9087
C 1.7515 0.5402 -1.8040
C -1.8143 0.9309 -0.7460
O 0.9160 0.3572 1.5294

**SCOc1cccc(Br)c1, C7H7BrOS**

Rotational constants (GHz): 1.169, 0.457, 0.343

17
C7H7BrOS
H -1.0988 -1.8706 -2.6766
Br 2.6874 -0.5201 2.4101
H 1.2624 -1.2087 -0.0231
C 1.0978 0.1372 1.6270
H 0.4852 -0.3345 -3.8410
C -0.4980 0.0533 -0.1488
H -0.0809 -2.2628 -1.2815
C 0.4057 1.1585 2.2528
C -0.3775 -1.4734 -1.9721
S 1.1218 -0.9802 -2.8590
H 0.7654 1.5771 3.1797
O -1.0403 -0.4284 -1.3043
C -0.7593 1.6281 1.6485
H -2.1145 1.4410 -0.0164
H -1.3165 2.4261 2.1175
C 0.6722 -0.4288 0.4288
C -1.2120 1.0862 0.4585

**O=S(=O)(CCO)NCS, C3H9NO3S2**

Rotational constants (GHz): 2.308, 0.669, 0.614

18
C3H9NO3S2
C 1.5627 -1.5837 -0.8271
O 0.8197 1.1109 -0.2606
C -2.1033 1.3204 0.3231
S 3.2881 -1.0644 -1.0268
N 0.9668 -1.2932 0.4663
H -1.8397 1.9200 1.1992
H -3.1768 1.1466 0.3490
H 1.5191 -1.5717 1.2666
H 0.9504 -1.1291 -1.6001
H 1.5612 -2.6607 -0.9748
O 0.4928 0.4672 2.1189
H -0.8843 2.1381 -0.9271
H -1.4876 -0.5538 -0.5592
S 0.3247 0.1917 0.7293
H 3.0251 0.2470 -0.9887
O -1.8367 2.0033 -0.8783
C -1.3983 -0.0324 0.3930
H -1.7840 -0.6563 1.1973

**C#C[C@H]1c2ncccc2N[C@H]1[C@](F)(/C=N\O)Sc1ccccc1, C17H14FN3OS**

Rotational constants (GHz): 0.477, 0.172, 0.164

37
C17H14FN3OS
N 0.9170 -2.6725 1.1446
H 1.0157 5.0511 0.2287
C -1.5061 -0.6395 -1.1128
H 3.7964 3.3893 -2.5747
H 0.8304 2.8489 1.3447
H -3.7923 -2.9213 3.0349
H 3.6206 1.1925 -1.4439
H -0.3123 0.3187 1.7733
C -1.0840 -1.4280 -2.2608
C 1.5834 4.2096 -0.1419
H 0.8601 -2.4726 2.9861
H -2.1995 0.1289 -1.4697
C -0.7860 -2.0984 -3.2158
H -2.2171 -0.9940 3.3331
C -2.4457 -1.3868 2.3521
C -3.3217 -2.4585 2.1794
C -0.4095 0.1138 -0.2971
N -1.0014 0.2069 1.0413
C 2.2118 1.8860 0.0146
C 3.1477 3.2739 -1.7180
H -4.2662 -3.7760 0.7666
S 2.1206 0.3316 0.8637
C -2.2181 -1.4236 -0.0289
C 0.9778 -0.5557 -0.2637
F 1.4915 -0.4534 -1.5466
C -1.8800 -0.8649 1.2031
H -0.5187 -2.6869 -4.0578
C 3.0536 2.0396 -1.0874
H 2.4950 5.3185 -1.7363
N -3.0481 -2.4297 -0.2117
C -3.5916 -2.9428 0.9055
H 1.0090 -2.6673 -0.8362
H -0.2449 1.1053 -0.7172
C 2.4149 4.3586 -1.2462
O 0.8530 -1.8390 2.2644
C 0.9661 -2.0369 0.0421
C 1.4788 2.9744 0.4885